Calculated forces (eV/Å, ±0.009) and positions (Å), distorted molecules. Atoms in the order of the SMILES, hydrogens last

CO/C=C/C=N\Cl:

Energy above the relaxed shape: 0.30 eV

atom Fx Fy Fz x y z
C1 -0.10 -0.21 -0.36 0.43 0.90 1.94
O2 -0.53 -1.11 -0.39 -0.19 -0.37 1.83
C3 3.10 6.48 -0.67 -0.43 -0.90 0.59
C4 -0.88 -1.82 1.18 -0.09 -0.20 -0.56
C5 0.06 0.11 -0.06 -0.41 -0.87 -1.80
N6 -0.01 -0.03 -0.10 -0.23 -0.50 -3.02
Cl7 0.01 0.01 0.02 0.52 1.06 -3.19
H8 -0.02 -0.05 -0.01 0.52 1.10 3.01
H9 0.01 0.02 -0.01 1.41 0.89 1.48
H10 0.01 0.02 -0.01 -0.20 1.67 1.47
H11 -1.62 -3.38 0.18 -0.86 -1.79 0.60
H12 -0.02 -0.04 0.23 0.37 0.77 -0.60
H13 0.00 0.01 -0.01 -0.88 -1.85 -1.74

C/N=C(\CO)C(N)=O:

Energy above the relaxed shape: 2.17 eV

atom Fx Fy Fz x y z
C1 -2.10 2.31 1.89 -0.66 1.74 1.12
N2 1.21 -2.69 2.69 -0.78 0.91 -0.08
C3 1.98 2.21 -2.78 -0.17 -0.26 0.07
C4 -8.29 -1.25 0.75 1.03 -0.75 0.99
O5 4.88 -1.22 -3.36 2.17 -0.93 0.48
C6 -4.14 3.49 -2.04 -0.10 -1.05 -1.26
N7 0.56 1.38 3.39 -0.88 -0.41 -2.29
O8 1.81 -2.07 0.67 0.45 -2.06 -1.52
H9 0.23 -2.07 0.96 -0.51 2.84 0.75
H10 -0.42 0.70 -2.02 -0.02 1.40 2.02
H11 1.89 -0.39 -1.74 -1.71 1.84 1.71
H12 0.60 -0.90 0.18 0.48 -1.62 1.38
H13 0.73 2.51 2.82 1.00 -0.17 1.81
H14 0.28 0.45 0.36 2.08 -1.62 -0.21
H15 1.01 -1.69 -0.37 -1.42 0.46 -2.08
H16 -0.24 -0.75 -1.41 -1.00 -0.93 -3.10

CC(=O)c1ncccn1:

Energy above the relaxed shape: 5.78 eV

atom Fx Fy Fz x y z
C1 -2.54 -2.15 9.44 1.45 0.96 1.95
C2 -6.19 -2.82 -5.96 1.44 -0.29 1.32
O3 3.79 -1.89 3.35 1.73 -1.42 1.36
C4 2.14 8.03 4.39 0.23 -0.48 -0.01
N5 3.46 -5.83 1.45 -0.42 0.92 -0.22
C6 0.95 8.56 5.48 -1.24 0.77 -1.22
C7 -3.42 -9.95 -10.01 -1.35 -0.29 -1.85
C8 -0.86 0.79 2.60 -0.65 -1.48 -1.65
N9 -1.29 -0.34 -3.18 0.14 -1.63 -0.51
H10 -0.39 1.24 -2.78 1.98 0.77 3.03
H11 2.04 4.42 -3.15 1.65 1.68 1.34
H12 2.53 -1.57 -1.58 0.34 1.33 2.39
H13 -2.24 1.06 -2.12 -1.65 1.74 -1.16
H14 1.70 0.93 2.65 -2.09 -0.44 -2.83
H15 0.33 -0.48 -0.58 -0.99 -2.36 -2.15

Clc1ccc(CC=C=CC2CC2)cc1:

Energy above the relaxed shape: 2.93 eV

atom Fx Fy Fz x y z
Cl1 -0.14 -0.58 -0.34 2.73 0.53 3.46
C2 -1.82 6.67 2.71 1.39 -0.18 2.63
C3 13.71 -7.07 1.24 1.25 -1.28 2.03
C4 -6.76 -2.29 -3.49 0.45 -2.00 1.39
C5 -1.39 -0.35 -0.71 -0.77 -1.33 1.30
C6 -0.15 0.10 0.02 -1.91 -1.92 0.51
C7 0.00 -0.02 0.00 -1.87 -1.50 -0.94
C8 0.02 0.02 -0.02 -0.94 -0.73 -1.45
C9 -0.02 -0.01 0.01 0.00 0.06 -1.89
C10 0.02 -0.01 0.01 -0.07 1.53 -1.88
C11 0.00 -0.01 -0.01 1.17 2.31 -1.52
C12 0.00 0.02 0.00 0.66 2.31 -2.94
C13 -0.15 0.11 0.02 -0.89 -0.08 1.89
C14 -0.46 1.36 0.52 0.18 0.50 2.56
H15 -3.11 1.77 -0.20 2.48 -1.96 2.12
H16 0.44 0.20 0.26 0.56 -2.98 0.93
H17 0.00 0.01 0.01 -1.88 -3.01 0.57
H18 -0.03 -0.02 -0.02 -2.86 -1.60 0.94
H19 0.01 0.00 0.01 -2.67 -1.88 -1.58
H20 0.00 0.00 0.00 0.92 -0.39 -2.28
H21 -0.01 0.01 0.01 -1.01 1.94 -1.53
H22 -0.01 0.01 0.00 2.06 1.74 -1.31
H23 0.00 0.00 0.00 1.05 3.21 -0.94
H24 0.00 0.00 0.00 1.22 1.74 -3.67
H25 0.01 -0.01 0.01 0.20 3.21 -3.31
H26 0.03 -0.02 0.00 -1.82 0.46 1.83
H27 -0.19 0.10 -0.02 0.09 1.48 3.02